**Calculated enthalpies of isomers of C5H8F3N3O2 (isolated molecules, 298.15 K, ±2 kJ/mol)**

isomer	enthalpy above the lowest of these (kJ/mol)
O=[N+]([O-])N1CCN(C(F)(F)F)CC1	444
NC(=O)CNC(=O)NCC(F)(F)F	0